Tautomeric equilibria (computed, isolated molecules, 298.15 K, ±0.4 kcal/mol)

| tautomer A | tautomer B | ΔH (A to B) (kcal/mol) | ΔG (A to B) (kcal/mol) |
| --- | --- | --- | --- |
| C=C(O)OOC(=O)CC | CCC(=O)OOC(C)=O | -23.2 | -24.3 |
| C#CCOOC(=C)O | C#CCOOC(C)=O | -25.4 | -25.4 |